Proton affinities of NS(=O)(=O)c1ccccc1COc1ccccc1 (computed, isolated molecules, 298.15 K, from a machine-learned potential, ±3 kJ/mol):

ion formed: atom | proton affinity (kJ/mol)
NS(=O)(=O)c1ccccc1C[OH+]c1ccccc1: O | 878.4